# Electron affinities of radicals, calculated (isolated molecules, 298.15 K, machine-learned potential, ±0.6 kcal/mol)

radical: anion, electron affinity (kcal/mol)
[CH2]C(=O)ON1CCC(CN)CC1=O: [CH2-]C(=O)ON1CCC(CN)CC1=O, 51.9
CC(=O)ON1CCC(C[NH])CC1=O: CC(=O)ON1CCC(C[NH-])CC1=O, 29.6
CC(=O)ON1CCC(CN)[CH]C1=O: CC(=O)ON1CCC(CN)[CH-]C1=O, 45.2